## Computed bonds broken and formed (gas phase, 298.15 K, bond dissociation enthalpies in kcal/mol, from a machine-learned potential, ±0.6 kcal/mol)

COc1cccc(NCC=O)c1 + ammonia (N) -> COc1cccc(NN)c1 + acetaldehyde (CC=O); broken N-C in COc1cccc(NCC=O)c1 66.4, N-H in ammonia (N) 107.2; formed N-N in COc1cccc(NN)c1 53.9, C-H in acetaldehyde (CC=O) 95.3; ΔH 173.6 - 149.2 = 24.4 kcal/mol

COc1cccc(NCN(C)C)c1 + chlorine (ClCl) -> hydrogen chloride (Cl) + COc1cc(NCN(C)C)ccc1Cl; broken H-C in COc1cccc(NCN(C)C)c1 113.7, Cl-Cl in chlorine (ClCl) 57.8; formed H-Cl in hydrogen chloride (Cl) 103.0, C-Cl in COc1cc(NCN(C)C)ccc1Cl 95.5; ΔH 171.5 - 198.5 = -27.0 kcal/mol

COc1cccc(NCOC(C)=O)c1 + hydrogen ([H][H]) -> methyl acetate (COC(C)=O) + COc1cccc(N)c1; broken C-N in COc1cccc(NCOC(C)=O)c1 77.6, H-H in hydrogen ([H][H]) 104.1; formed C-H in methyl acetate (COC(C)=O) 99.4, N-H in COc1cccc(N)c1 90.3; ΔH 181.7 - 189.7 = -8.0 kcal/mol